Computed acidities of N#CCC(=O)C1CO1 (isolated molecules, 298.15 K, ±1.9 kJ/mol):

ion formed: atom; deprotonation enthalpy (kJ/mol)
- N#C[CH-]C(=O)C1CO1: C; 1388.1
- N#CCC(=O)[C-]1CO1: C; 1521.9